## Bond lengths and angles, calculated (isolated molecules, atoms numbered as in the SMILES, hydrogens last)

### C=C(/C=C\C(C)C)OC(F)(F)F

bond	length (Å)
C1=C2	1.336
C2-C3	1.458
C3=C4	1.342
C4-C5	1.502
C5-C6	1.529
C5-C7	1.526
C2-O8	1.391
O8-C9	1.346
C9-F10	1.331
C9-F11	1.322
C9-F12	1.333

angle	value (degrees)
C1-C2-C3	122.7
C1-C2-O8	124.6
C3-C2-O8	112.6
C2-C3-C4	130.0
C3-C4-C5	130.8
C4-C5-C6	109.9
C4-C5-C7	109.5
C6-C5-C7	110.5
C2-O8-C9	120.8
O8-C9-F10	112.8
O8-C9-F11	107.1
O8-C9-F12	112.9
F10-C9-F11	108.3
F10-C9-F12	107.5

### C=C(/C=C/C(C)C)c1ccc(C#N)cc1

bond	length (Å)
C1=C2	1.344
C2-C3	1.465
C3=C4	1.339
C4-C5	1.501
C5-C6	1.521
C5-C7	1.530
C2-C8	1.484
C8:C9	1.396
C9:C10	1.388
C10:C11	1.395
C11-C12	1.434
C12#N13	1.158
C11:C14	1.397
C14:C15	1.386
C15:C8	1.398

angle	value (degrees)
C1-C2-C3	120.2
C1-C2-C8	119.6
C3-C2-C8	120.2
C2-C3-C4	125.6
C3-C4-C5	126.0
C4-C5-C6	114.0
C4-C5-C7	109.4
C6-C5-C7	110.7
C2-C8-C9	120.1
C2-C8-C15	121.0
C9-C8-C15	118.8
C8-C9-C10	120.9
C9-C10-C11	119.7
C10-C11-C12	119.9

### C=C(/C=C\C(C)C)c1ccc(C#N)cc1

bond	length (Å)
C1=C2	1.342
C2-C3	1.477
C3=C4	1.339
C4-C5	1.499
C5-C6	1.528
C5-C7	1.528
C2-C8	1.481
C8:C9	1.398
C9:C10	1.387
C10:C11	1.395
C11-C12	1.434
C12#N13	1.158
C11:C14	1.397
C14:C15	1.385
C15:C8	1.399

angle	value (degrees)
C1-C2-C3	122.1
C1-C2-C8	121.3
C3-C2-C8	116.6
C2-C3-C4	126.4
C3-C4-C5	127.8
C4-C5-C6	109.6
C4-C5-C7	110.6
C6-C5-C7	110.2
C2-C8-C9	120.0
C2-C8-C15	121.4
C9-C8-C15	118.6
C8-C9-C10	121.0
C9-C10-C11	119.7
C10-C11-C12	120.1

### C=C(/C=C\C(C)C)c1ccc([N+](=O)[O-])cc1

bond	length (Å)
C1=C2	1.341
C2-C3	1.477
C3=C4	1.339
C4-C5	1.499
C5-C6	1.528
C5-C7	1.528
C2-C8	1.482
C8:C9	1.398
C9:C10	1.388
C10:C11	1.385
C11-N12	1.467
N12=O13	1.222
N12-O14	1.223
C11:C15	1.387
C15:C16	1.386
C16:C8	1.399

angle	value (degrees)
C1-C2-C3	122.1
C1-C2-C8	121.3
C3-C2-C8	116.6
C2-C3-C4	126.4
C3-C4-C5	127.9
C4-C5-C6	109.7
C4-C5-C7	110.6
C6-C5-C7	110.3
C2-C8-C9	119.8
C2-C8-C16	121.4
C9-C8-C16	118.7
C8-C9-C10	121.1
C9-C10-C11	118.5
C10-C11-N12	118.9

### C=C(/C=C/C(F)(F)F)C(C)C

bond	length (Å)
C1=C2	1.342
C2-C3	1.464
C3=C4	1.336
C4-C5	1.488
C5-F6	1.343
C5-F7	1.342
C5-F8	1.335
C2-C9	1.511
C9-C10	1.532
C9-C11	1.523

angle	value (degrees)
C1-C2-C3	117.7
C1-C2-C9	123.4
C3-C2-C9	118.9
C2-C3-C4	125.8
C3-C4-C5	122.6
C4-C5-F6	111.2
C4-C5-F7	111.2
C4-C5-F8	113.3
F6-C5-F7	106.4
F6-C5-F8	107.2
F7-C5-F8	107.2
C2-C9-C10	110.4
C2-C9-C11	113.5
C10-C9-C11	109.9